Relaxed molecules, calculated positions (Å). Atoms in the order of the SMILES, hydrogens last

C=C[C@H](CC)N/C=C\OC(F)(F)F

Bonds of each atom but hydrogen, with their lengths:
C1: C2 1.331, H14 1.080, H15 1.080
C2: C1 1.331, C3 1.508, H16 1.085
C3: C2 1.508, C4 1.529, N6 1.451, H17 1.095
C4: C3 1.529, C5 1.521, H18 1.091, H19 1.093
C5: C4 1.521, H20 1.088, H21 1.088, H22 1.090
N6: C3 1.451, C7 1.377, H23 1.010
C7: N6 1.377, C8 1.333, H24 1.082
C8: C7 1.333, O9 1.404, H25 1.076
O9: C8 1.404, C10 1.344
C10: O9 1.344, F11 1.322, F12 1.334, F13 1.336
F11: C10 1.322
F12: C10 1.334
F13: C10 1.336

Double bonds: C1=C2, C7=C8

C3 [C@H]: H17, C4, N6 anticlockwise seen from C2
C7=C8 Z: N6 and O9 on the same side

C1: at (0.483, -2.626, -0.269)
C2: at (-0.769, -2.190, -0.392)
C3: at (-1.213, -0.757, -0.243)
C4: at (-1.871, -0.265, -1.533)
C5: at (-2.556, 1.084, -1.377)
N6: at (-0.152, 0.155, 0.141)
C7: at (0.304, 0.141, 1.440)
C8: at (1.535, 0.464, 1.836)
O9: at (2.510, 0.699, 0.853)
C10: at (3.109, 1.900, 0.919)
F11: at (4.028, 1.952, -0.030)
F12: at (2.256, 2.908, 0.733)
F13: at (3.706, 2.107, 2.096)
H14: at (0.721, -3.670, -0.413)
H15: at (1.297, -1.962, -0.017)
H16: at (-1.558, -2.894, -0.636)
H17: at (-1.965, -0.712, 0.552)
H18: at (-2.590, -1.018, -1.859)
H19: at (-1.103, -0.218, -2.309)
H20: at (-1.847, 1.844, -1.055)
H21: at (-3.001, 1.405, -2.317)
H22: at (-3.350, 1.029, -0.632)
H23: at (0.581, 0.248, -0.547)
H24: at (-0.425, -0.125, 2.194)
H25: at (1.865, 0.500, 2.859)

N[C@H](C(=O)NCO)C(F)F

Bonds of each atom but hydrogen, with their lengths:
N1: C2 1.451, H11 1.013, H12 1.010
C2: N1 1.451, C3 1.524, C8 1.519, H13 1.090
C3: C2 1.524, O4 1.224, N5 1.344
O4: C3 1.224
N5: C3 1.344, C6 1.446, H14 1.008
C6: N5 1.446, O7 1.399, H15 1.090, H16 1.085
O7: C6 1.399, H17 0.963
C8: C2 1.519, F9 1.362, F10 1.358, H18 1.086
F9: C8 1.362
F10: C8 1.358

Double bond: C3=O4

C2 [C@H]: H13, C3, C8 anticlockwise seen from N1

N1: at (-1.732, 0.279, 0.936)
C2: at (-0.329, 0.642, 0.999)
C3: at (0.465, 0.125, -0.195)
O4: at (1.687, 0.200, -0.217)
N5: at (-0.260, -0.385, -1.205)
C6: at (0.418, -0.796, -2.414)
O7: at (1.034, 0.269, -3.081)
C8: at (0.367, 0.184, 2.269)
F9: at (0.157, -1.152, 2.432)
F10: at (-0.197, 0.803, 3.338)
H11: at (-1.858, -0.667, 1.276)
H12: at (-2.277, 0.882, 1.535)
H13: at (-0.241, 1.728, 0.966)
H14: at (-1.259, -0.257, -1.161)
H15: at (1.149, -1.558, -2.143)
H16: at (-0.319, -1.219, -3.088)
H17: at (1.758, 0.556, -2.515)
H18: at (1.437, 0.369, 2.268)

N#CCC(=O)SCc1ccncc1

Bonds of each atom but hydrogen, with their lengths:
N1: C2 1.156
C2: N1 1.156, C3 1.458
C3: C2 1.458, C4 1.526, H14 1.088, H15 1.092
C4: C3 1.526, O5 1.202, S6 1.765
O5: C4 1.202
S6: C4 1.765, C7 1.816
C7: S6 1.816, C8 1.498, H16 1.088, H17 1.088
C8: C7 1.498, C9 1.392, C13 1.391
C9: C8 1.392, C10 1.388, H18 1.082
C10: C9 1.388, N11 1.336, H19 1.081
N11: C10 1.336, C12 1.335
C12: N11 1.335, C13 1.390, H20 1.082
C13: C8 1.391, C12 1.390, H21 1.080

Double bond: C4=O5
Triple bond: N1#C2
Aromatic bonds: C8:C9, C8:C13, C9:C10, C10:N11, N11:C12, C12:C13

N1: at (-0.276, -4.404, -3.084)
C2: at (0.150, -3.810, -2.189)
C3: at (0.700, -3.081, -1.052)
C4: at (-0.234, -1.969, -0.583)
O5: at (-1.010, -1.406, -1.308)
S6: at (-0.001, -1.593, 1.126)
C7: at (-1.088, -0.144, 1.255)
C8: at (-0.406, 1.123, 0.839)
C9: at (0.435, 1.804, 1.715)
C10: at (1.054, 2.970, 1.287)
N11: at (0.896, 3.489, 0.066)
C12: at (0.086, 2.830, -0.766)
C13: at (-0.581, 1.656, -0.434)
H14: at (0.914, -3.770, -0.237)
H15: at (1.641, -2.611, -1.344)
H16: at (-1.961, -0.352, 0.640)
H17: at (-1.385, -0.109, 2.301)
H18: at (0.607, 1.436, 2.718)
H19: at (1.708, 3.516, 1.953)
H20: at (-0.036, 3.262, -1.750)
H21: at (-1.216, 1.162, -1.155)

CO/C(CB(O)O)=N\Cc1ccc(Cl)cc1

Bonds of each atom but hydrogen, with their lengths:
C1: O2 1.424, H17 1.085, H18 1.088, H19 1.088
O2: C1 1.424, C3 1.354
C3: O2 1.354, C4 1.496, N8 1.274
C4: C3 1.496, B5 1.592, H20 1.095, H21 1.093
B5: C4 1.592, O6 1.346, O7 1.366
O6: B5 1.346, H22 0.982
O7: B5 1.366, H23 0.960
N8: C3 1.274, C9 1.462
C9: N8 1.462, C10 1.509, H24 1.090, H25 1.091
C10: C9 1.509, C11 1.395, C16 1.391
C11: C10 1.395, C12 1.388, H26 1.083
C12: C11 1.388, C13 1.390, H27 1.080
C13: C12 1.390, Cl14 1.733, C15 1.386
Cl14: C13 1.733
C15: C13 1.386, C16 1.392, H28 1.080
C16: C10 1.391, C15 1.392, H29 1.082

Double bond: C3=N8
Aromatic bonds: C10:C11, C10:C16, C11:C12, C12:C13, C13:C15, C15:C16

C3=N8 Z: O2 and C9 on the same side

C1: at (2.708, 0.732, 0.827)
O2: at (1.296, 0.895, 0.745)
C3: at (0.715, 1.134, -0.454)
C4: at (1.574, 1.268, -1.672)
B5: at (0.825, 1.620, -3.032)
O6: at (-0.510, 1.761, -3.133)
O7: at (1.631, 1.776, -4.124)
N8: at (-0.554, 1.233, -0.517)
C9: at (-1.318, 1.044, 0.715)
C10: at (-1.427, -0.414, 1.088)
C11: at (-1.885, -1.344, 0.154)
C12: at (-1.990, -2.690, 0.478)
C13: at (-1.636, -3.106, 1.756)
Cl14: at (-1.766, -4.784, 2.169)
C15: at (-1.180, -2.202, 2.703)
C16: at (-1.074, -0.858, 2.358)
H17: at (2.911, 0.508, 1.869)
H18: at (3.231, 1.643, 0.544)
H19: at (3.047, -0.096, 0.208)
H20: at (2.127, 0.335, -1.822)
H21: at (2.347, 2.021, -1.497)
H22: at (-0.885, 1.611, -2.238)
H23: at (1.114, 1.985, -4.905)
H24: at (-2.313, 1.451, 0.537)
H25: at (-0.872, 1.596, 1.543)
H26: at (-2.155, -1.011, -0.840)
H27: at (-2.345, -3.410, -0.244)
H28: at (-0.906, -2.547, 3.689)
H29: at (-0.707, -0.150, 3.089)